Calculated proton affinities (gas phase, 298.15 K, ±0.5 kcal/mol)

**N=C(Br)CO**

| ion formed | atom | proton affinity (kcal/mol) |
| --- | --- | --- |
| [NH2+]=C(Br)CO | N | 210.0 |

**C=C(C)CP[N+](=O)[O-]**

| ion formed | atom | proton affinity (kcal/mol) |
| --- | --- | --- |
| C=C(C)C[PH2+][N+](=O)[O-] | P | 186.0 |

**CCCS(=O)(=O)NCC**

| ion formed | atom | proton affinity (kcal/mol) |
| --- | --- | --- |
| CCCS(=O)(=[OH+])NCC | O | 198.0 |

**CC(C)CCC(C)C(N)=O**

| ion formed | atom | proton affinity (kcal/mol) |
| --- | --- | --- |
| CC(C)CCC(C)C(N)=[OH+] | O | 213.5 |

**C=Cc1nc(NC(C)=O)cc([N+](=O)[O-])n1**

| ion formed | atom | proton affinity (kcal/mol) |
| --- | --- | --- |
| C=Cc1nc(NC(C)=O)cc([N+](=O)[O-])[nH+]1 | N | 215.5 |
| C=Cc1nc(NC(C)=[OH+])cc([N+](=O)[O-])n1 | O | 209.7 |

**CSCC(CCCN)SC**

| ion formed | atom | proton affinity (kcal/mol) |
| --- | --- | --- |
| CSCC(CCC[NH3+])SC | N | 229.8 |
| CSCC(CCCN)[SH+]C | S | 213.0 |
| CSC(CCCN)C[SH+]C | S | 210.1 |